**Calculated effects of one substituent (isolated molecules, 298.15 K, machine-learned potential, ±0.03 eV)**

**Bond dissociation enthalpy**

| substituent | molecule | product | bond dissociation enthalpy (eV) |
| --- | --- | --- | --- |
| cyclopropyl | CC(=O)OCNC(=O)OCC1CC1 | CC(=O)OCNC([O])=O + [CH2]C1CC1 | 3.819 |
| methoxycarbonyl | COC(=O)COC(=O)NCOC(C)=O | [CH2]C(=O)OC + CC(=O)OCNC([O])=O | 3.654 |
| aminomethyl | CC(=O)OCNC(=O)OCCN | CC(=O)OCNC([O])=O + [CH2]CN | 3.949 |
| benzyl | CC(=O)OCNC(=O)OCCc1ccccc1 | CC(=O)OCNC([O])=O + [CH2]Cc1ccccc1 | 3.988 |
| amino | CC(=O)OCNC(=O)OCN | CC(=O)OCNC([O])=O + [CH2]N | 3.837 |
| carbamoyl | CC(=O)OCNC(=O)OCC(N)=O | CC(=O)OCNC([O])=O + [CH2]C(N)=O | 3.689 |
| hydroxymethyl | CC(=O)OCNC(=O)OCCO | CC(=O)OCNC([O])=O + [CH2]CO | 3.872 |
| carboxy | CC(=O)OCNC(=O)OCC(=O)O | CC(=O)OCNC([O])=O + [CH2]C(=O)O | 3.623 |
| ethyl | CCCOC(=O)NCOC(C)=O | [CH2]CC + CC(=O)OCNC([O])=O | 3.927 |
| vinyl | C=CCOC(=O)NCOC(C)=O | [CH2]C=C + CC(=O)OCNC([O])=O | 3.231 |
| mercapto | CC(=O)OCNC(=O)OCS | CC(=O)OCNC([O])=O + [CH2]S | 3.654 |
| nitro | CC(=O)OCNC(=O)OC[N+](=O)[O-] | CC(=O)OCNC([O])=O + [CH2][N+](=O)[O-] | 3.844 |
| dimethylamino | CC(=O)OCNC(=O)OCN(C)C | CC(=O)OCNC([O])=O + [CH2]N(C)C | 3.765 |
| methyl | CCOC(=O)NCOC(C)=O | [CH2]C + CC(=O)OCNC([O])=O | 3.916 |
| trifluoromethyl | CC(=O)OCNC(=O)OCC(F)(F)F | CC(=O)OCNC([O])=O + [CH2]C(F)(F)F | 3.844 |
| hydroxy | CC(=O)OCNC(=O)OCO | CC(=O)OCNC([O])=O + [CH2]O | 4.097 |
| acetyl | CC(=O)COC(=O)NCOC(C)=O | [CH2]C(C)=O + CC(=O)OCNC([O])=O | 3.585 |
| cyano | CC(=O)OCNC(=O)OCC#N | CC(=O)OCNC([O])=O + [CH2]C#N | 3.350 |
| isopropyl | CC(=O)OCNC(=O)OCC(C)C | CC(=O)OCNC([O])=O + [CH2]C(C)C | 3.948 |
| acetoxy | CC(=O)OCNC(=O)OCOC(C)=O | CC(=O)OCNC([O])=O + [CH2]OC(C)=O | 3.917 |
| methylsulfonyl | CC(=O)OCNC(=O)OCS(C)(=O)=O | CC(=O)OCNC([O])=O + [CH2]S(C)(=O)=O | 3.850 |
| methylthio | CSCOC(=O)NCOC(C)=O | [CH2]SC + CC(=O)OCNC([O])=O | 3.517 |
| fluoro | CC(=O)OCNC(=O)OCF | CC(=O)OCNC([O])=O + [CH2]F | 4.129 |
| ethynyl | C#CCOC(=O)NCOC(C)=O | C#C[CH2] + CC(=O)OCNC([O])=O | 3.261 |
| tert-butyl | CC(=O)OCNC(=O)OCC(C)(C)C | CC(=O)OCNC([O])=O + [CH2]C(C)(C)C | 3.967 |
| H | COC(=O)NCOC(C)=O | [CH3] + CC(=O)OCNC([O])=O | 3.830 |
| chloro | CC(=O)OCNC(=O)OCCl | CC(=O)OCNC([O])=O + [CH2]Cl | 3.701 |
| formyl | CC(=O)OCNC(=O)OCC=O | CC(=O)OCNC([O])=O + [CH2]C=O | 3.501 |
| methoxy | COCOC(=O)NCOC(C)=O | [CH2]OC + CC(=O)OCNC([O])=O | 3.946 |
| phenyl | CC(=O)OCNC(=O)OCc1ccccc1 | CC(=O)OCNC([O])=O + [CH2]c1ccccc1 | 3.358 |
| acetamido | CC(=O)NCOC(=O)NCOC(C)=O | [CH2]NC(C)=O + CC(=O)OCNC([O])=O | 3.808 |

**Proton affinity**

| substituent | molecule | product | proton affinity (eV) |
| --- | --- | --- | --- |
| benzyl | O=C(CF)c1cccc(Cc2ccccc2)c1 | [OH+]=C(CF)c1cccc(Cc2ccccc2)c1 | 9.057 |
| carboxy | O=C(O)c1cccc(C(=O)CF)c1 | O=C(O)c1cccc(C(=[OH+])CF)c1 | 8.729 |
| isopropyl | CC(C)c1cccc(C(=O)CF)c1 | CC(C)c1cccc(C(=[OH+])CF)c1 | 8.974 |
| ethyl | CCc1cccc(C(=O)CF)c1 | CCc1cccc(C(=[OH+])CF)c1 | 8.689 |
| fluoro | O=C(CF)c1cccc(F)c1 | [OH+]=C(CF)c1cccc(F)c1 | 8.656 |
| amino | Nc1cccc(C(=O)CF)c1 | Nc1cccc(C(=[OH+])CF)c1 | 8.757 |
| phenyl | O=C(CF)c1cccc(-c2ccccc2)c1 | [OH+]=C(CF)c1cccc(-c2ccccc2)c1 | 8.943 |
| cyclopropyl | O=C(CF)c1cccc(C2CC2)c1 | [OH+]=C(CF)c1cccc(C2CC2)c1 | 8.976 |
| acetyl | CC(=O)c1cccc(C(=O)CF)c1 | CC(=O)c1cccc(C(=[OH+])CF)c1 | 8.772 |
| chloro | O=C(CF)c1cccc(Cl)c1 | [OH+]=C(CF)c1cccc(Cl)c1 | 8.674 |
| carbamoyl | NC(=O)c1cccc(C(=O)CF)c1 | NC(=O)c1cccc(C(=[OH+])CF)c1 | 8.525 |
| acetamido | CC(=O)Nc1cccc(C(=O)CF)c1 | CC(=O)Nc1cccc(C(=[OH+])CF)c1 | 9.046 |
| ethynyl | C#Cc1cccc(C(=O)CF)c1 | C#Cc1cccc(C(=[OH+])CF)c1 | 8.782 |
| cyano | N#Cc1cccc(C(=O)CF)c1 | N#Cc1cccc(C(=[OH+])CF)c1 | 8.426 |
| aminomethyl | NCc1cccc(C(=O)CF)c1 | NCc1cccc(C(=[OH+])CF)c1 | 9.050 |
| hydroxy | O=C(CF)c1cccc(O)c1 | Oc1cccc(C(=[OH+])CF)c1 | 8.843 |
| methoxy | COc1cccc(C(=O)CF)c1 | COc1cccc(C(=[OH+])CF)c1 | 8.918 |
| hydroxymethyl | O=C(CF)c1cccc(CO)c1 | OCc1cccc(C(=[OH+])CF)c1 | 9.008 |
| methylthio | CSc1cccc(C(=O)CF)c1 | CSc1cccc(C(=[OH+])CF)c1 | 8.887 |
| dimethylamino | CN(C)c1cccc(C(=O)CF)c1 | CN(C)c1cccc(C(=[OH+])CF)c1 | 9.161 |
| formyl | O=Cc1cccc(C(=O)CF)c1 | O=Cc1cccc(C(=[OH+])CF)c1 | 8.658 |
| nitro | O=C(CF)c1cccc([N+](=O)[O-])c1 | O=[N+]([O-])c1cccc(C(=[OH+])CF)c1 | 8.428 |
| mercapto | O=C(CF)c1cccc(S)c1 | [OH+]=C(CF)c1cccc(S)c1 | 8.799 |
| H | O=C(CF)c1ccccc1 | [OH+]=C(CF)c1ccccc1 | 8.561 |
| tert-butyl | CC(C)(C)c1cccc(C(=O)CF)c1 | CC(C)(C)c1cccc(C(=[OH+])CF)c1 | 9.010 |
| vinyl | C=Cc1cccc(C(=O)CF)c1 | C=Cc1cccc(C(=[OH+])CF)c1 | 8.894 |
| trifluoromethyl | O=C(CF)c1cccc(C(F)(F)F)c1 | [OH+]=C(CF)c1cccc(C(F)(F)F)c1 | 8.554 |
| methylsulfonyl | CS(=O)(=O)c1cccc(C(=O)CF)c1 | CS(=O)(=O)c1cccc(C(=[OH+])CF)c1 | 8.573 |
| bromo | O=C(CF)c1cccc(Br)c1 | [OH+]=C(CF)c1cccc(Br)c1 | 8.683 |
| acetoxy | CC(=O)Oc1cccc(C(=O)CF)c1 | CC(=O)Oc1cccc(C(=[OH+])CF)c1 | 8.895 |
| methoxycarbonyl | COC(=O)c1cccc(C(=O)CF)c1 | COC(=O)c1cccc(C(=[OH+])CF)c1 | 8.818 |
| methyl | Cc1cccc(C(=O)CF)c1 | Cc1cccc(C(=[OH+])CF)c1 | 8.938 |

| substituent | molecule | product | proton affinity (eV) |
| --- | --- | --- | --- |
| tert-butyl | CSCOC(=O)c1cccc(C(C)(C)C)c1 | CSC[OH+]C(=O)c1cccc(C(C)(C)C)c1 | 8.117 |
| methyl | CSCOC(=O)c1cccc(C)c1 | CSC[OH+]C(=O)c1cccc(C)c1 | 8.138 |
| methoxycarbonyl | COC(=O)c1cccc(C(=O)OCSC)c1 | COC(=O)c1cccc(C(=O)[OH+]CSC)c1 | 8.062 |
| aminomethyl | CSCOC(=O)c1cccc(CN)c1 | CSC[OH+]C(=O)c1cccc(CN)c1 | 8.194 |
| isopropyl | CSCOC(=O)c1cccc(C(C)C)c1 | CSC[OH+]C(=O)c1cccc(C(C)C)c1 | 8.180 |
| methoxy | COc1cccc(C(=O)OCSC)c1 | COc1cccc(C(=O)[OH+]CSC)c1 | 8.126 |
| mercapto | CSCOC(=O)c1cccc(S)c1 | CSC[OH+]C(=O)c1cccc(S)c1 | 8.034 |
| formyl | CSCOC(=O)c1cccc(C=O)c1 | CSC[OH+]C(=O)c1cccc(C=O)c1 | 7.856 |
| hydroxymethyl | CSCOC(=O)c1cccc(CO)c1 | CSC[OH+]C(=O)c1cccc(CO)c1 | 8.086 |
| bromo | CSCOC(=O)c1cccc(Br)c1 | CSC[OH+]C(=O)c1cccc(Br)c1 | 7.919 |
| carbamoyl | CSCOC(=O)c1cccc(C(N)=O)c1 | CSC[OH+]C(=O)c1cccc(C(N)=O)c1 | 8.090 |
| carboxy | CSCOC(=O)c1cccc(C(=O)O)c1 | CSC[OH+]C(=O)c1cccc(C(=O)O)c1 | 7.917 |
| vinyl | C=Cc1cccc(C(=O)OCSC)c1 | C=Cc1cccc(C(=O)[OH+]CSC)c1 | 8.089 |
| acetamido | CSCOC(=O)c1cccc(NC(C)=O)c1 | CSC[OH+]C(=O)c1cccc(NC(C)=O)c1 | 8.298 |
| ethyl | CCc1cccc(C(=O)OCSC)c1 | CCc1cccc(C(=O)[OH+]CSC)c1 | 8.147 |
| amino | CSCOC(=O)c1cccc(N)c1 | CSC[OH+]C(=O)c1cccc(N)c1 | 8.219 |
| ethynyl | C#Cc1cccc(C(=O)OCSC)c1 | C#Cc1cccc(C(=O)[OH+]CSC)c1 | 8.010 |
| cyano | CSCOC(=O)c1cccc(C#N)c1 | CSC[OH+]C(=O)c1cccc(C#N)c1 | 7.733 |
| acetyl | CSCOC(=O)c1cccc(C(C)=O)c1 | CSC[OH+]C(=O)c1cccc(C(C)=O)c1 | 8.015 |
| methylsulfonyl | CSCOC(=O)c1cccc(S(C)(=O)=O)c1 | CSC[OH+]C(=O)c1cccc(S(C)(=O)=O)c1 | 7.874 |
| dimethylamino | CSCOC(=O)c1cccc(N(C)C)c1 | CSC[OH+]C(=O)c1cccc(N(C)C)c1 | 8.327 |
| H | CSCOC(=O)c1ccccc1 | CSC[OH+]C(=O)c1ccccc1 | 8.079 |
| cyclopropyl | CSCOC(=O)c1cccc(C2CC2)c1 | CSC[OH+]C(=O)c1cccc(C2CC2)c1 | 8.185 |
| phenyl | CSCOC(=O)c1cccc(-c2ccccc2)c1 | CSC[OH+]C(=O)c1cccc(-c2ccccc2)c1 | 8.136 |
| fluoro | CSCOC(=O)c1cccc(F)c1 | CSC[OH+]C(=O)c1cccc(F)c1 | 7.907 |
| methylthio | CSCOC(=O)c1cccc(SC)c1 | CSC[OH+]C(=O)c1cccc(SC)c1 | 8.117 |
| hydroxy | CSCOC(=O)c1cccc(O)c1 | CSC[OH+]C(=O)c1cccc(O)c1 | 8.020 |
| trifluoromethyl | CSCOC(=O)c1cccc(C(F)(F)F)c1 | CSC[OH+]C(=O)c1cccc(C(F)(F)F)c1 | 7.830 |
| chloro | CSCOC(=O)c1cccc(Cl)c1 | CSC[OH+]C(=O)c1cccc(Cl)c1 | 7.925 |